# Computed geometry (gas phase, Å, at the energy minimum)

48
C16H26F3NO2
C -3.1075 -0.1606 -2.8629
H 3.4431 2.4932 1.2598
H 1.7489 3.9011 2.0366
H 1.8211 4.2965 0.3181
O 0.7530 1.3231 -0.9149
C 0.0940 -1.0215 0.5726
H -2.1299 -1.5266 -1.4734
H -4.2306 0.1625 -1.0235
F -5.1418 -0.6619 -3.9264
H 3.3786 -0.2910 1.4488
C 1.6334 3.4939 1.0284
H 1.6237 1.2174 2.3041
C 1.9647 -2.6510 0.8872
C 1.8348 1.1848 1.2229
C -0.4982 0.3551 0.8925
C 3.2795 -3.0235 1.5372
N 2.5631 2.3707 0.7793
H -0.6060 -1.7972 0.8946
C 1.4487 -1.2608 1.2489
C -4.0546 -1.2066 -3.3592
C 2.4497 -0.1561 0.8910
H 2.0862 -2.7231 -0.1978
H -0.5753 0.4258 1.9844
H -2.8059 0.4399 -3.7192
C -1.9172 0.5638 0.3543
O 3.1268 -2.8976 2.9475
H 4.0824 -2.3712 1.1822
H -0.9450 -0.7310 -2.5391
F -3.4820 -1.9947 -4.2816
C -1.8958 -0.6166 -2.0265
H -0.3287 2.9203 1.8038
H -2.5430 -0.2502 0.7361
H -1.5133 1.4590 -1.5626
C 0.5126 1.4160 0.4899
F -4.4910 -2.0109 -2.3788
H -0.3671 3.3619 0.0931
C -2.0993 0.6410 -1.1481
C 0.2227 2.8718 0.8645
C -3.5523 0.7146 -1.6750
H -3.9750 1.6908 -1.8983
H 3.9395 -3.1826 3.3666
H 0.2156 -1.1230 -0.5072
H -2.3195 1.4851 0.7889
H 1.2988 -1.2341 2.3329
H 1.6140 1.7433 -1.0435
H 3.5403 -4.0509 1.2703
H 2.6890 -0.1977 -0.1745
H 1.2148 -3.3911 1.1759

Structure: OCC[C@H]1C[C@H]2NCC[C@]2(O)[C@@H](C[C@@H]2C[C@H](C(F)(F)F)C2)C1

48
C16H26F3NO2
C -0.6269 1.0925 -1.0268
H 0.3666 -1.1483 -2.0158
C 1.0160 2.2718 2.8081
H -0.1543 4.0144 3.3177
H 0.3199 -3.8570 0.5732
H 1.5382 1.4751 3.3489
C 0.8990 0.6805 0.8819
H -2.1894 1.3452 0.4033
C -1.6781 0.6589 -2.0561
H 0.1047 3.3474 0.4281
H 1.3491 -0.0838 1.5196
H 2.8147 -3.7786 -0.8778
F 1.4176 -5.9046 -0.5068
F 1.4222 -5.8778 -2.6605
C 0.3160 3.1683 3.8147
H -1.2579 3.3248 1.5528
H -2.7697 2.2933 -3.0697
H -0.6684 1.0660 2.2949
C 0.0968 1.6431 1.7646
H -1.2156 0.4785 -3.0233
H -3.6689 1.5024 -1.7718
C -0.6246 2.6997 0.9207
O 0.3782 1.8732 -1.6683
H 1.7892 2.8595 2.3028
H 1.8945 -1.9714 0.4937
C 0.9286 -0.8950 -1.1103
H 2.5275 -2.7310 -2.2844
H 1.7190 1.2296 0.4106
O -0.7356 2.5071 4.5067
H 1.0463 3.5717 4.5215
C 0.7444 -3.9100 -1.5736
C -2.6773 1.8438 -2.0833
H 0.2132 -3.6004 -2.4714
C 0.2098 -3.2190 -0.3016
C 0.0750 0.0111 -0.2250
C 2.0804 -3.1606 -1.3907
H -0.7130 -0.5927 0.2418
C 0.7856 -5.4055 -1.5793
H 1.8089 -0.3399 -1.4416
H -2.1759 -0.2563 -1.7345
F -0.4477 -5.9325 -1.5834
H -0.0602 2.6994 -1.9093
C -1.4622 1.9910 -0.1174
H -2.8223 3.4247 -0.7417
C 1.3582 -2.1839 -0.4296
H -0.3509 1.7954 5.0217
H -0.8093 -2.8398 -0.3446
N -2.1114 2.8198 -1.1288

Structure: OCC[C@H]1C[C@H]2NCC[C@]2(O)[C@@H](C[C@@H]2C[C@@H](C(F)(F)F)C2)C1

20
C7H10O3
C -1.0130 -0.5868 1.0059
H 1.8195 0.4927 1.3135
H 1.4330 2.3052 -0.3238
O -1.4090 -2.8543 1.5238
O -1.1189 2.2328 -1.4533
H 2.8082 -0.4307 0.0913
H -0.2349 2.0469 -1.7869
H 0.8651 -0.5434 -1.4258
C 1.7591 1.3544 -0.7200
C -0.5600 0.3701 -0.0514
O -0.9128 -2.3903 -0.6097
C -1.0952 -2.0112 0.5161
H -0.3385 -0.5893 1.8655
C 1.9963 0.2554 0.2748
H -1.9980 -0.3182 1.3912
H -1.4490 -3.7364 1.1337
C -1.3871 1.3313 -0.4759
H 2.4118 1.4106 -1.5781
H -2.3745 1.4737 -0.0603
C 0.7978 0.1876 -0.6305

Structure: O=C(O)C/C(=C/O)C1CC1

20
C7H10O3
H 0.8237 2.2176 -1.2423
H -1.1289 0.3811 -2.7941
H -2.9911 -0.5843 1.7424
C 0.6519 1.4005 -1.9252
H 2.0972 1.2854 0.4591
O 1.6411 0.3828 2.2173
C 0.5348 0.0192 -1.3521
H -0.5372 -1.9901 -0.1353
C -1.1669 -0.9307 1.6040
H 0.8647 -0.0521 2.6034
H -1.3958 1.0891 -1.1344
O -0.9539 -0.5262 2.7260
C -0.6925 0.7284 -1.8704
C 1.4765 0.5068 0.8793
C 0.6775 -0.2358 0.1020
H 0.8941 -0.7809 -1.9895
H 0.5687 -2.0527 1.2529
C -0.0948 -1.4115 0.6707
O -2.3966 -0.9510 1.0743
H 1.1274 1.5045 -2.8880

Structure: O=C(O)C/C(=C\O)C1CC1

35
C14H19NO
O -1.2609 -3.3228 -3.1967
N 0.0343 -2.0945 -1.8049
H -1.0507 -0.9048 0.4014
H 1.5579 3.2598 4.5671
C -0.7023 1.9131 2.4287
H -1.7574 1.5136 0.0678
C -0.1123 2.2857 3.6329
C 0.0059 0.5859 -0.7330
H 1.6013 3.1482 0.2867
C 1.7145 3.2736 2.4239
H 1.0550 0.8647 -0.8962
H -1.6482 1.3867 2.4336
H 0.2957 -4.6871 -0.8792
H -0.5347 1.1009 -2.7613
H 1.7121 -1.6105 -0.6808
H -0.6963 2.6119 -0.7993
H -0.4413 -1.2728 -3.6326
H 1.1030 -0.7313 -2.9522
H -1.1796 -4.0178 -0.1832
C -0.6769 -3.2122 -2.1284
H 2.6530 3.8101 2.4153
H -1.6763 0.0298 -1.9535
C 0.6520 -1.8339 -0.5185
H -0.6009 2.0476 4.5673
C -0.0126 -0.6461 0.1679
H -1.2824 -5.1434 -1.5467
C 0.0590 -0.9659 -2.7196
C -0.0952 2.2124 1.2104
C -0.7091 1.7787 -0.0925
C 1.1204 2.8990 1.2246
H 0.4944 -0.4367 1.1115
C -0.6122 0.2457 -2.0865
C -0.7075 -4.3335 -1.1127
C 1.0994 2.9659 3.6336
H 0.5990 -2.7200 0.1050

Structure: CC(=O)N1CCC(Cc2ccccc2)CC1

25
C7H8F3N4O2P
H 2.3572 0.0651 2.7372
C -0.9890 0.1917 -0.5784
N -1.6355 0.8618 1.4379
N -2.4160 1.4445 0.5903
N -0.7544 0.0834 0.7502
H -0.6515 -0.2672 -2.6176
C -0.1936 -0.4797 -1.6534
P 0.5065 -0.8683 1.5356
C -0.3775 -1.3015 3.0633
H 0.3057 -2.0523 -0.6826
C -2.6987 1.5183 -1.8476
C 1.5754 0.4885 2.1062
H -0.7694 -0.4225 3.5685
F 1.9637 -0.9254 -3.3522
C 1.7696 0.2479 -2.7602
H 0.3310 -1.8183 3.7111
F 2.9428 0.7966 -2.5067
C -2.0480 1.0598 -0.6696
N -3.1959 1.8638 -2.8340
F 1.1149 1.0214 -3.6270
O 1.1068 0.1400 -1.5874
H -1.1920 -1.9849 2.8323
H 2.0457 0.9607 1.2457
H 1.0077 1.2249 2.6727
O -0.1057 -1.8481 -1.5343

Structure: CP(C)n1nnc(C#N)c1[C@H](O)OC(F)(F)F